Computed conformers (isolated molecules, atoms numbered as in the SMILES, hydrogens last, machine-learned potential, ±0.004 eV)

**O=S(=O)(CCl)NCCc1ccccc1**

conformer	shape	relative energy (eV)
1	O1-S2-C4-Cl5 -57°; O1-S2-N6-C7 8°; S2-N6-C7-C8 -84°; N6-C7-C8-C9 -57°; C7-C8-C9-C10 -81°	0.000
2	O1-S2-C4-Cl5 -61°; O1-S2-N6-C7 178°; S2-N6-C7-C8 175°; N6-C7-C8-C9 61°; C7-C8-C9-C10 -99°	0.002
3	O1-S2-C4-Cl5 -174°; O1-S2-N6-C7 4°; S2-N6-C7-C8 -82°; N6-C7-C8-C9 -57°; C7-C8-C9-C10 -84°	0.026
4	O1-S2-C4-Cl5 -59°; O1-S2-N6-C7 176°; S2-N6-C7-C8 162°; N6-C7-C8-C9 179°; C7-C8-C9-C10 -92°	0.058
5	O1-S2-C4-Cl5 -57°; O1-S2-N6-C7 10°; S2-N6-C7-C8 -85°; N6-C7-C8-C9 179°; C7-C8-C9-C10 -89°	0.064

**O=S(=O)(CCl)NCS**

conformer	shape	relative energy (eV)
1	O1-S2-C4-Cl5 60°; O1-S2-N6-C7 -178°; S2-N6-C7-S8 -165°; N6-C7-S8-H14 65°	0.000
2	O1-S2-C4-Cl5 -171°; O1-S2-N6-C7 -144°; S2-N6-C7-S8 -174°; N6-C7-S8-H14 66°	0.014
3	O1-S2-C4-Cl5 168°; O1-S2-N6-C7 -46°; S2-N6-C7-S8 166°; N6-C7-S8-H14 86°	0.052
4	O1-S2-C4-Cl5 56°; O1-S2-N6-C7 -8°; S2-N6-C7-S8 -175°; N6-C7-S8-H14 -84°	0.062
5	O1-S2-C4-Cl5 62°; O1-S2-N6-C7 10°; S2-N6-C7-S8 -179°; N6-C7-S8-H14 -65°	0.110

**O=S(=O)(CF)NCC(F)(F)F**

conformer	shape	relative energy (eV)
1	O1-S2-C4-F5 -53°; O1-S2-N6-C7 15°; S2-N6-C7-C8 134°; N6-C7-C8-F9 58°	0.000
2	O1-S2-C4-F5 168°; O1-S2-N6-C7 167°; S2-N6-C7-C8 -136°; N6-C7-C8-F9 63°	0.009
3	O1-S2-C4-F5 -168°; O1-S2-N6-C7 40°; S2-N6-C7-C8 -143°; N6-C7-C8-F9 -177°	0.024
4	O1-S2-C4-F5 65°; O1-S2-N6-C7 12°; S2-N6-C7-C8 120°; N6-C7-C8-F9 180°	0.047

**O=S(=O)(CF)NCC1CC1**

conformer	shape	relative energy (eV)
1	O1-S2-C4-F5 168°; O1-S2-N6-C7 -47°; S2-N6-C7-C8 170°; N6-C7-C8-C9 83°	0.000
2	O1-S2-C4-F5 60°; O1-S2-N6-C7 165°; S2-N6-C7-C8 76°; N6-C7-C8-C9 -93°	0.004
3	O1-S2-C4-F5 172°; O1-S2-N6-C7 147°; S2-N6-C7-C8 -85°; N6-C7-C8-C9 -150°	0.005
4	O1-S2-C4-F5 -169°; O1-S2-N6-C7 46°; S2-N6-C7-C8 103°; N6-C7-C8-C9 151°	0.014
5	O1-S2-C4-F5 -177°; O1-S2-N6-C7 14°; S2-N6-C7-C8 173°; N6-C7-C8-C9 84°	0.039

**O=S(=O)(CO)NCCO**

conformer	shape	relative energy (eV)
1	O1-S2-C4-O5 -61°; S2-C4-O5-H12 65°; O1-S2-N6-C7 -179°; S2-N6-C7-C8 -82°; N6-C7-C8-O9 -47°; hydrogen bond O9-H···O5 2.12 Å	0.000
2	O1-S2-C4-O5 -179°; S2-C4-O5-H12 -60°; O1-S2-N6-C7 63°; S2-N6-C7-C8 -61°; N6-C7-C8-O9 81°; hydrogen bond O9-H···O1 1.95 Å	0.004
3	O1-S2-C4-O5 -180°; S2-C4-O5-H12 -56°; O1-S2-N6-C7 45°; S2-N6-C7-C8 -167°; N6-C7-C8-O9 -61°	0.008
4	O1-S2-C4-O5 -72°; S2-C4-O5-H12 41°; O1-S2-N6-C7 3°; S2-N6-C7-C8 82°; N6-C7-C8-O9 -65°; hydrogen bond O5-H···O9 1.83 Å; hydrogen bond O9-H···O1 2.09 Å	0.013
5	O1-S2-C4-O5 -47°; S2-C4-O5-H12 58°; O1-S2-N6-C7 10°; S2-N6-C7-C8 -85°; N6-C7-C8-O9 -59°	0.021

**O=S(=O)(CO)NCCc1ccccc1**

conformer	shape	relative energy (eV)
1	O1-S2-C4-O5 -47°; S2-C4-O5-H17 58°; O1-S2-N6-C7 10°; S2-N6-C7-C8 -82°; N6-C7-C8-C9 -56°	0.000
2	O1-S2-C4-O5 46°; S2-C4-O5-H17 -55°; O1-S2-N6-C7 -27°; S2-N6-C7-C8 -97°; N6-C7-C8-C9 -53°	0.013
3	O1-S2-C4-O5 47°; S2-C4-O5-H17 -55°; O1-S2-N6-C7 -43°; S2-N6-C7-C8 158°; N6-C7-C8-C9 60°	0.020
4	O1-S2-C4-O5 47°; S2-C4-O5-H17 -57°; O1-S2-N6-C7 -15°; S2-N6-C7-C8 -176°; N6-C7-C8-C9 -61°	0.042
5	O1-S2-C4-O5 178°; S2-C4-O5-H17 59°; O1-S2-N6-C7 -51°; S2-N6-C7-C8 161°; N6-C7-C8-C9 177°	0.048